## Reaction enthalpies from bond strengths, calculated (isolated molecules, 298.15 K, bond dissociation enthalpies in kJ/mol, ±2 kJ/mol)

COC(C)CNC(C)=O + methane, C -> COC(C)C + N-methylacetamide, CNC(C)=O; broken C-C in COC(C)CNC(C)=O 338, C-H in methane, C 438; formed C-C in COC(C)C 359, C-H in N-methylacetamide, CNC(C)=O 392; ΔH 776 - 751 = 25 kJ/mol